Calculated proton affinities of Oc1cccc(O)n1 (isolated molecules, 298.15 K, machine-learned potential, ±1.9 kJ/mol)

ion formed	atom	proton affinity (kJ/mol)
Oc1cccc(O)[nH+]1	N	898.9
Oc1cccc([OH2+])n1	O	731.7